**Conformers, computed (gas phase, atoms numbered as in the SMILES, hydrogens last, ±0.4 kJ/mol)**

CSC/C(=N/O)[C@H]1CCSC[C@H]1S:

conformer: shape | ΔE (kJ/mol)
- 1: C1-S2-C3-C4 -168°; S2-C3-C4-N5 -91°; C4-N5-O6-H19 -178°; C3-C4-C7-C8 -22°; C11-C12-S13-H28 45°; C4 on C7 equatorial; S13 on C12 axial | 0.00
- 2: C1-S2-C3-C4 70°; S2-C3-C4-N5 -94°; C4-N5-O6-H19 -179°; C3-C4-C7-C8 -50°; C11-C12-S13-H28 164°; C4 on C7 axial; S13 on C12 equatorial | 14.68
- 3: C1-S2-C3-C4 -67°; S2-C3-C4-N5 113°; C4-N5-O6-H19 -179°; C3-C4-C7-C8 113°; C11-C12-S13-H28 -159°; C4 on C7 axial; S13 on C12 equatorial | 20.33
- 4: C1-S2-C3-C4 169°; S2-C3-C4-N5 88°; C4-N5-O6-H19 177°; C3-C4-C7-C8 -83°; C11-C12-S13-H28 59°; C4 on C7 axial; S13 on C12 equatorial | 21.53
- 5: C1-S2-C3-C4 70°; S2-C3-C4-N5 -101°; C4-N5-O6-H19 -178°; C3-C4-C7-C8 -21°; C11-C12-S13-H28 -157° | 23.29

CSC/C(=N/O)[C@H]1CCSC[C@@H]1S:

- 1: C1-S2-C3-C4 70°; S2-C3-C4-N5 -113°; C4-N5-O6-H19 -179°; C3-C4-C7-C8 99°; C11-C12-S13-H28 -76°; C4 on C7 equatorial; S13 on C12 equatorial | 0.00
- 2: C1-S2-C3-C4 71°; S2-C3-C4-N5 -113°; C4-N5-O6-H19 -180°; C3-C4-C7-C8 100°; C11-C12-S13-H28 72°; C4 on C7 equatorial; S13 on C12 equatorial | 5.20
- 3: C1-S2-C3-C4 -66°; S2-C3-C4-N5 95°; C4-N5-O6-H19 179°; C3-C4-C7-C8 -67°; C11-C12-S13-H28 152°; C4 on C7 equatorial; S13 on C12 equatorial | 7.43
- 4: C1-S2-C3-C4 -173°; S2-C3-C4-N5 -114°; C4-N5-O6-H19 178°; C3-C4-C7-C8 -94°; C11-C12-S13-H28 -67°; C4 on C7 equatorial; S13 on C12 equatorial | 7.67

CC(=O)NC[C@H](O)CN[N+](=O)[O-]:

- 1: C1-C2-N4-C5 -176°; C2-N4-C5-C6 -80°; N4-C5-C6-O7 57°; C5-C6-O7-H20 9°; C5-C6-C8-N9 76°; hydrogen bond O7-H···O3 1.83 Å | 0.00
- 2: C1-C2-N4-C5 178°; C2-N4-C5-C6 95°; N4-C5-C6-O7 61°; C5-C6-O7-H20 170°; C5-C6-C8-N9 -58°; hydrogen bond N9-H···O3 1.99 Å | 5.82
- 3: C1-C2-N4-C5 -172°; C2-N4-C5-C6 -68°; N4-C5-C6-O7 83°; C5-C6-O7-H20 -39°; C5-C6-C8-N9 -178°; hydrogen bond O7-H···O3 1.80 Å | 11.49
- 4: C1-C2-N4-C5 174°; C2-N4-C5-C6 68°; N4-C5-C6-O7 -86°; C5-C6-O7-H20 41°; C5-C6-C8-N9 64°; hydrogen bond O7-H···O3 1.80 Å | 12.40
- 5: C1-C2-N4-C5 -178°; C2-N4-C5-C6 -82°; N4-C5-C6-O7 47°; C5-C6-O7-H20 26°; C5-C6-C8-N9 66°; hydrogen bond O7-H···O3 1.94 Å | 13.33